Bond dissociation enthalpies of N=C(CS)C(F)F, computed (isolated molecules, 298.15 K, ±1.8 kJ/mol)

bond: radicals formed | bond dissociation enthalpy (kJ/mol)
C-S: [CH2]C(=N)C(F)F + sulfanyl radical, [SH] | 278
C-H: N=C([CH]S)C(F)F + hydrogen atom, [H] | 359
C-C: N=[C]C(F)F + [CH2]S | 360
S-H: N=C(C[S])C(F)F + hydrogen atom, [H] | 366
C-C: N=[C]CS + F[CH]F | 385
N-H: [N]=C(CS)C(F)F + hydrogen atom, [H] | 399
C-H: N=C(CS)[C](F)F + hydrogen atom, [H] | 399
C-F: N=C([CH]F)CS + fluorine atom, [F] | 457